# Calculated conformers of CS(=O)(=O)[C@@H]1CCC=C1C(F)(F)F (gas phase, atoms numbered as in the SMILES, hydrogens last, ±0.4 kJ/mol)

conformer: shape | energy above the lowest (kJ/mol)
1: C1-S2-C5-C6 -176°; C8-C9-C10-F11 26° | 0.00
2: C1-S2-C5-C6 68°; C8-C9-C10-F11 23° | 5.48
3: C1-S2-C5-C6 -169°; C8-C9-C10-F11 8° | 5.66
4: C1-S2-C5-C6 -58°; C8-C9-C10-F11 126° | 12.72